Geometry, computed (isolated molecules, Å, at the energy minimum)

**CS[C@H]1CC[C@@H](C(C)C)CC1, C10H20S**

31
CS[C@H]1CC[C@@H](C(C)C)CC1 C10H20S
H -0.179 -1.620 3.221
H 0.061 2.204 -1.288
C -2.107 2.277 -3.078
H -2.525 2.317 -4.081
H -0.052 -1.792 0.182
C 1.690 -2.368 1.267
H 1.964 1.456 0.261
C 1.075 0.318 -1.322
H -2.911 2.085 -2.372
H -0.236 1.883 1.245
H 2.618 -0.158 0.110
H -0.684 -3.019 2.275
H 0.841 -0.723 -1.562
C -0.559 -1.936 2.247
H 1.192 0.164 2.140
H -1.256 0.595 1.843
C -0.203 1.148 -1.407
S -0.883 0.957 -3.076
H -1.534 -0.265 -0.505
C -1.187 0.752 -0.311
H 2.238 -2.089 2.170
C 1.691 0.413 0.072
C 0.414 -1.541 1.139
H 2.356 -2.237 0.416
C -0.533 0.845 1.067
H 1.785 0.663 -2.074
C 0.719 -0.033 1.171
H -1.637 3.233 -2.855
H -1.544 -1.495 2.111
H 1.452 -3.429 1.337
H -2.067 1.397 -0.346

Rotational constants (GHz): 1.863, 0.489, 0.457

**CS[C@H]1CC[C@H](C(C)C)CC1, C10H20S**

31
CS[C@H]1CC[C@H](C(C)C)CC1 C10H20S
C -0.561 0.628 0.693
H -3.274 -1.150 -2.707
H 2.574 -0.836 -1.148
H 0.511 0.337 -1.852
H -0.519 1.597 0.184
H 4.665 1.546 2.772
C -2.086 -0.222 -1.155
H -1.544 -1.329 -2.964
H 2.925 1.755 3.006
C -3.316 -0.129 -0.254
H -0.917 -1.419 0.180
H 2.046 1.278 0.013
H -2.356 -2.292 -1.728
H 3.718 2.409 1.551
C 0.429 -0.578 -1.255
S 3.491 0.015 1.415
H 0.311 -1.403 -1.957
C 1.721 -0.785 -0.470
C 1.932 0.328 0.547
H 0.671 -0.522 2.044
C 3.704 1.588 2.265
H -4.219 -0.026 -0.855
H 0.863 1.217 2.202
H -1.394 0.676 1.394
C -0.800 -0.464 -0.351
H -1.971 0.736 -1.676
H -3.417 -1.037 0.344
C -2.321 -1.308 -2.202
H 1.675 -1.741 0.062
C 0.731 0.411 1.478
H -3.274 0.720 0.425

Rotational constants (GHz): 2.453, 0.415, 0.371

**C=CC[C@@H]1CC[C@@H]1N, C7H13N**

21
C=CC[C@@H]1CC[C@@H]1N C7H13N
H 0.801 -1.507 0.217
C -0.612 0.807 -0.736
H 3.102 -0.775 -0.067
C -2.105 0.461 -0.908
H -0.008 0.469 -2.652
H 1.609 0.818 2.079
H -0.902 0.728 1.404
N 0.182 0.096 -1.731
C 1.746 0.059 1.314
H 1.169 0.242 -1.553
C 2.925 -0.029 0.698
H -0.366 1.870 -0.659
H -1.680 -1.622 -0.384
C 0.558 -0.801 1.012
H -2.719 -0.851 0.835
C -1.924 -0.685 0.112
H -2.425 0.199 -1.915
H -2.743 1.252 -0.517
H 0.293 -1.386 1.898
C -0.646 0.027 0.606
H 3.743 0.630 0.949

Rotational constants (GHz): 3.840, 1.372, 1.147